Calculated electron affinities of radicals (isolated molecules, 298.15 K, machine-learned potential, ±2 kJ/mol)

radical: anion; electron affinity (kJ/mol)
[NH]Nc1ncc(Cl)[nH]1: [NH-]Nc1ncc(Cl)[nH]1; 102.1
N[N]c1ncc(Cl)[nH]1: N[N-]c1ncc(Cl)[nH]1; 121.9
[NH]Cc1cc(N)nc(C(N)=O)c1: [NH-]Cc1cc(N)nc(C(N)=O)c1; 132.6
CSc1ccc2c([O])c[nH]c2c1: CSc1ccc2c([O-])c[nH]c2c1; 164.8
COCC(C)(C)[O]: COCC(C)(C)[O-]; 199.8
O=S(=O)([CH]Cc1ccccc1)NCF: O=S(=O)([CH-]Cc1ccccc1)NCF; 212.8
CSc1ccc2c(c1)[N]C=C2O: CSc1ccc2c(O)c[n-]c2c1; 215.9
NNC1=NC=C(Cl)[N]1: NNc1ncc(Cl)[n-]1; 226.5
CCC1=C[N]c2cc(Cc3ccccc3)ccc21: CCc1c[n-]c2cc(Cc3ccccc3)ccc12; 232.2
[NH]c1cc(CN)cc(C(N)=O)n1: [NH-]c1cc(CN)cc(C(N)=O)n1; 238.8
OC([S])c1cccs1: OC([S-])c1cccs1; 261.3
[CH2]C(=O)Oc1cc(Br)n[nH]1: [CH2-]C(=O)Oc1cc(Br)n[nH]1; 271.6
[NH]C(=O)c1cc(CN)cc(N)n1: [NH-]C(=O)c1cc(CN)cc(N)n1; 281.9
CC(=O)OC1=CC(Br)=N[N]1: CC(=O)Oc1cc(Br)n[n-]1; 335.2
O=S(=O)(CCc1ccccc1)[N]CF: O=S(=O)(CCc1ccccc1)[N-]CF; 350.9